A distorted molecule, computed forces (eV/Å, ±0.009) and positions (Å). Atoms in the order of the SMILES, hydrogens last

## C=C(C)[C@@H]1C(=O)NC(=O)[C@H]1CC(=O)O

Energy above the relaxed shape: 11.180 eV

{"atoms": ["C", "C", "C", "C", "C", "O", "N", "C", "O", "C", "C", "C", "O", "O", "H", "H", "H", "H", "H", "H", "H", "H", "H", "H", "H"],
 "forces": [[5.001, 0.653, -6.028], [-14.57, -0.818, 3.903], [4.501, -8.932, 1.475], [5.567, -0.234, 5.465], [3.376, 3.069, -1.808], [-1.75, 0.588, 0.736], [1.676, -6.078, 2.019], [4.603, -2.864, -0.911], [-3.509, 3.599, 0.563], [-1.964, 17.569, -16.328], [13.072, -10.361, 8.306], [-5.206, 5.779, 4.456], [2.114, -4.636, -1.321], [-1.558, -2.923, -7.032], [-1.65, -0.134, -0.772], [0.894, -0.232, 1.905], [1.931, 7.061, -2.626], [-2.019, 2.128, 0.548], [-2.438, -0.866, 0.146], [0.038, -0.933, -2.579], [-1.75, -0.165, 0.386], [-0.648, -1.356, 0.66], [-6.585, -4.327, 3.435], [-2.243, 0.854, 0.335], [3.118, 3.56, 5.069]],
 "positions": [[-2.687, 0.249, 0.543], [-1.513, 0.419, -0.568], [-2.062, 0.711, -1.934], [-0.323, 0.601, -0.031], [0.314, 1.753, -0.649], [-0.044, 2.893, -0.733], [1.534, 1.468, -1.279], [1.826, 0.059, -0.777], [2.891, -0.635, -0.971], [0.605, -0.784, -0.16], [0.682, -1.559, 0.759], [1.638, -1.152, 1.881], [1.641, 0.126, 2.145], [1.513, -1.984, 3.031], [-3.661, 0.204, 0.193], [-2.549, 0.014, 1.539], [-1.836, 1.559, -2.268], [-1.296, -0.107, -2.533], [-3.004, 0.427, -2.208], [-0.357, 0.92, 1.133], [2.415, 1.998, -1.482], [0.332, -1.013, -1.207], [0.022, -2.055, 1.184], [1.519, -2.404, 0.376], [1.941, -1.493, 3.607]]}